## Enthalpies of isomers (calculated, gas phase, 298.15 K)

### C13H18N2O (±0.011 eV)

isomer                           ΔH relative to the lowest isomer listed (eV)
C=C[C@@H](N/C=C\Oc1ccccc1)N(C)C  0.000
C=C[C@@H](N/C=C/Oc1ccccc1)N(C)C  0.153

### C10H10F3NOS (±0.03 eV)

isomer                           ΔH relative to the lowest isomer listed (eV)
CSc1cc(NC(C)=O)cc(C(F)(F)F)c1    0.000
CSc1cccc(NC(=O)CC(F)(F)F)c1      0.063
FC(F)(F)c1cc(O[C@@H]2CCSC2)ccn1  0.915
CC(C)(CC#N)c1cscc1OC(F)(F)F      0.958